# Computed bonds broken and formed (isolated molecules, 298.15 K, bond dissociation enthalpies in kJ/mol, ±2 kJ/mol)

C=C=CS(C)(=O)=O + OO -> CS(=O)(=O)O + C=C=CO; broken S-C in C=C=CS(C)(=O)=O 242.7, O-O in OO 209.5; formed S-O in CS(=O)(=O)O 378.3, C-O in C=C=CO 350.7; ΔH 452.2 - 729.0 = -276.8 kJ/mol

COC(C)(C)CC1CC1 + Cl -> CC(C)(Cl)CC1CC1 + CO; broken C-O in COC(C)(C)CC1CC1 356.9, Cl-H in Cl 431.1; formed C-Cl in CC(C)(Cl)CC1CC1 358.6, O-H in CO 438.1; ΔH 788.0 - 796.7 = -8.7 kJ/mol

COC(CBr)OC + N -> CON + COCCBr; broken O-C in COC(CBr)OC 348.3, N-H in N 448.6; formed O-N in CON 231.3, C-H in COCCBr 378.4; ΔH 796.9 - 609.7 = 187.2 kJ/mol

N#CC(N)CC1CCC1 + S -> NS + N#CCCC1CCC1; broken N-C in N#CC(N)CC1CCC1 326.8, S-H in S 380.5; formed N-S in NS 278.6, C-H in N#CCCC1CCC1 389.6; ΔH 707.3 - 668.2 = 39.1 kJ/mol

COCSCC=O + Cl -> O=CCCl + COCS; broken C-S in COCSCC=O 281.3, Cl-H in Cl 431.1; formed C-Cl in O=CCCl 312.3, S-H in COCS 364.7; ΔH 712.4 - 677.0 = 35.4 kJ/mol